Conformers, calculated (gas phase, atoms numbered as in the SMILES, hydrogens last, ±0.1 kcal/mol)

**O/C(=C/N1CCOC1)c1ncno1**

conformer,shape,energy above the lowest (kcal/mol)
1,H14-O1-C2-C3 -172°; C2-C3-N4-C5 -176°; O1-C2-C9-N10 1°; hydrogen bond O1-H···N10 2.16 Å,0.00
2,H14-O1-C2-C3 -173°; C2-C3-N4-C5 50°; O1-C2-C9-N10 2°; hydrogen bond O1-H···N10 2.15 Å,0.26
3,H14-O1-C2-C3 -173°; C2-C3-N4-C5 48°; O1-C2-C9-N10 2°; hydrogen bond O1-H···N10 2.16 Å,0.60
4,H14-O1-C2-C3 -156°; C2-C3-N4-C5 42°; O1-C2-C9-N10 -171°,1.94

**O/C(=C\N1CCOC1)c1ncno1**

conformer,shape,energy above the lowest (kcal/mol)
1,H14-O1-C2-C3 179°; C2-C3-N4-C5 32°; O1-C2-C9-N10 0°; hydrogen bond O1-H···N10 2.19 Å,0.00
2,H14-O1-C2-C3 -177°; C2-C3-N4-C5 -175°; O1-C2-C9-N10 0°; hydrogen bond O1-H···N10 2.19 Å,0.14
3,H14-O1-C2-C3 -177°; C2-C3-N4-C5 -175°; O1-C2-C9-N10 -180°,2.33
4,H14-O1-C2-C3 3°; C2-C3-N4-C5 113°; O1-C2-C9-N10 -175°,4.01
5,H14-O1-C2-C3 19°; C2-C3-N4-C5 63°; O1-C2-C9-N10 -175°,5.11

**O/C(=C\NC(F)(F)F)n1nnc(C(F)(F)Cl)n1**

conformer,shape,energy above the lowest (kcal/mol)
1,H18-O1-C2-C3 -178°; C2-C3-N4-C5 148°; C3-N4-C5-F6 178°; O1-C2-N9-N10 -2°; N11-C12-C13-F14 151°; hydrogen bond O1-H···N10 2.09 Å,0.00
2,H18-O1-C2-C3 178°; C2-C3-N4-C5 -149°; C3-N4-C5-F6 62°; O1-C2-N9-N10 2°; N11-C12-C13-F14 149°; hydrogen bond O1-H···N10 2.09 Å,0.00
3,H18-O1-C2-C3 -180°; C2-C3-N4-C5 150°; C3-N4-C5-F6 178°; O1-C2-N9-N10 179°; N11-C12-C13-F14 -30°; hydrogen bond O1-H···N17 2.09 Å,0.50
4,H18-O1-C2-C3 -179°; C2-C3-N4-C5 19°; C3-N4-C5-F6 167°; O1-C2-N9-N10 -1°; N11-C12-C13-F14 149°; hydrogen bond O1-H···N10 2.05 Å,4.56
5,H18-O1-C2-C3 -179°; C2-C3-N4-C5 17°; C3-N4-C5-F6 50°; O1-C2-N9-N10 179°; N11-C12-C13-F14 -31°; hydrogen bond O1-H···N17 2.05 Å,5.02

**O/C(=C/c1ccccc1)[C@@]12CCCC[C@@H]1N[C@@H](Br)CCC2**

conformer,shape,energy above the lowest (kcal/mol)
1,H22-O1-C2-C3 -5°; C2-C3-C4-C5 117°; O1-C2-C10-C11 35°; C2 on C10 axial; C21 on C10 equatorial; N16 on C15 axial,0.00
2,H22-O1-C2-C3 162°; C2-C3-C4-C5 117°; O1-C2-C10-C11 38°; C2 on C10 axial; C21 on C10 equatorial; N16 on C15 axial,5.70
3,H22-O1-C2-C3 3°; C2-C3-C4-C5 74°; O1-C2-C10-C11 -143°,6.01
4,H22-O1-C2-C3 2°; C2-C3-C4-C5 81°; O1-C2-C10-C11 -135°,6.06
5,H22-O1-C2-C3 3°; C2-C3-C4-C5 99°; O1-C2-C10-C11 75°,6.25

**O/C(=C/c1ccccc1)[C@@]12CCCC[C@@H]1N[C@H](Br)CCC2**

conformer,shape,energy above the lowest (kcal/mol)
1,H22-O1-C2-C3 4°; C2-C3-C4-C5 -116°; O1-C2-C10-C11 -155°; C2 on C10 axial; C21 on C10 equatorial; N16 on C15 axial,0.00
2,H22-O1-C2-C3 -4°; C2-C3-C4-C5 103°; O1-C2-C10-C11 39°; C2 on C10 axial; C21 on C10 equatorial; N16 on C15 axial,0.22
3,H22-O1-C2-C3 -5°; C2-C3-C4-C5 -73°; O1-C2-C10-C11 32°; C2 on C10 axial; C21 on C10 equatorial; N16 on C15 axial,1.51
4,H22-O1-C2-C3 5°; C2-C3-C4-C5 -113°; O1-C2-C10-C11 -155°; C2 on C10 axial; C21 on C10 equatorial; N16 on C15 axial,1.75

**O/C(=C\c1ccccc1)[C@@]12CCCC[C@@H]1N[C@@H](Br)CCC2**

conformer,shape,energy above the lowest (kcal/mol)
1,H22-O1-C2-C3 6°; C2-C3-C4-C5 45°; O1-C2-C10-C11 -163°; C2 on C10 axial; C21 on C10 equatorial; N16 on C15 axial,0.00
2,H22-O1-C2-C3 5°; C2-C3-C4-C5 47°; O1-C2-C10-C11 42°; C2 on C10 axial; C21 on C10 equatorial; N16 on C15 axial,1.03
3,H22-O1-C2-C3 174°; C2-C3-C4-C5 -177°; O1-C2-C10-C11 -164°; C2 on C10 axial; C21 on C10 equatorial; N16 on C15 axial,2.81
4,H22-O1-C2-C3 3°; C2-C3-C4-C5 48°; O1-C2-C10-C11 -174°; C2 on C10 axial; C21 on C10 equatorial; N16 on C15 axial,4.30
5,H22-O1-C2-C3 -6°; C2-C3-C4-C5 -44°; O1-C2-C10-C11 52°; C2 on C10 axial; C21 on C10 equatorial; N16 on C15 axial,4.35